# Computed heats of reaction (isolated molecules, 298.15 K, ±0.03 eV)

| reaction | type | ΔH (eV) | ΔG (eV) |
| --- | --- | --- | --- |
| Cc1c[nH]c2cc(C(=O)O)cc([N+](=O)[O-])c12 + O (water) → Cc1c[nH]c2cc(C(=O)O)ccc12 + O[N+](=O)[O-] (nitric acid) | reverse of the nitration of the aromatic ring with nitric acid | 1.188 | 1.107 |
| Cc1c[nH]c2cc(C(C)(C)CCl)ccc12 + Cl (hydrogen chloride) → Cc1c[nH]c2cc(C(C)(C)C)ccc12 + ClCl (chlorine) | reverse of the chlorination of a saturated carbon | 1.256 | 1.227 |
| Cc1c[nH]c2cc(C(N)=O)c([N+](=O)[O-])cc12 + O (water) → Cc1c[nH]c2cc(C(N)=O)ccc12 + O[N+](=O)[O-] (nitric acid) | reverse of the nitration of the aromatic ring with nitric acid | 1.094 | 1.026 |
| Cc1c[nH]c2cc(C=O)c(Cl)cc12 + Cl (hydrogen chloride) → Cc1c[nH]c2cc(C=O)ccc12 + ClCl (chlorine) | reverse of the chlorination of the aromatic ring | 1.180 | 1.162 |
| Cc1c[nH]c2cc(C=O)ccc12 + [H][H] (hydrogen) → Cc1c[nH]c2cc(CO)ccc12 | reverse of the loss of hydrogen from the alcohol | -0.521 | -0.169 |
| Cc1c[nH]c2cc(Cl)c(Cl)cc12 + Cl (hydrogen chloride) → Cc1c[nH]c2cc(Cl)ccc12 + ClCl (chlorine) | reverse of the chlorination of the aromatic ring | 1.168 | 1.145 |